A relaxed molecule, calculated positions (Å). Atoms in the order of the SMILES, hydrogens last

# CO/C(CBr)=N/CC(C)=O

20
CO/C(CBr)=N/CC(C)=O
C 1.796 -0.462 -2.646
O 1.227 0.738 -2.122
C 0.698 0.636 -0.894
C 0.169 1.963 -0.446
Br 1.543 2.901 0.571
N 0.709 -0.461 -0.260
C 0.107 -0.507 1.046
C -1.413 -0.598 1.011
C -2.057 -1.181 2.240
O -2.056 -0.207 0.064
H 2.158 -0.202 -3.633
H 1.041 -1.244 -2.701
H 2.610 -0.804 -2.010
H -0.063 2.590 -1.298
H -0.688 1.867 0.204
H 0.489 -1.376 1.582
H 0.347 0.366 1.670
H -1.573 -0.810 3.144
H -3.116 -0.946 2.253
H -1.928 -2.263 2.222

Angles: C1–O2–C3 115°, O2–C3–C4 110°, O2–C3–N6 121°, C4–C3–N6 128°, C3–C4–Br5 109°, C3–N6–C7 119°, N6–C7–C8 113°, C7–C8–C9 116°, C7–C8–O10 122°, C9–C8–O10 122°